# Deprotonation enthalpies, computed (gas phase, 298.15 K, ±0.02 eV)

## COC(=O)C1C=CC1

ion formed: atom; deprotonation enthalpy (eV)
- COC(=O)[C-]1C=CC1: C; 15.900

## COC1=CC(OC(C)=O)C1

- [CH2-]C(=O)OC1C=C(OC)C1: C; 16.119

## COC1=CC([N+](=O)[O-])C1

- COC1=C[C-]([N+](=O)[O-])C1: C; 15.612